## Conformers, computed (gas phase, atoms numbered as in the SMILES, hydrogens last, machine-learned potential, ±0.1 kcal/mol)

### CC(C)(C)c1cc(CCl)c(/N=N/c2nnns2)cc1O

conformer	shape	energy above the lowest (kcal/mol)
1	C1-C2-C5-C6 119°; C6-C7-C8-Cl9 -96°; C7-C10-N11-N12 -175°; N11-N12-C13-N14 176°; C18-C19-O20-H34 -1°	0.00
2	C1-C2-C5-C6 0°; C6-C7-C8-Cl9 86°; C7-C10-N11-N12 175°; N11-N12-C13-N14 -35°; C18-C19-O20-H34 179°	5.88

### CC(C)(C)c1cc(Cc2nnno2)sn1

conformer	shape	energy above the lowest (kcal/mol)
1	C1-C2-C5-C6 62°; C6-C7-C8-C9 52°; C7-C8-C9-N10 -100°	0.00
2	C1-C2-C5-C6 62°; C6-C7-C8-C9 -44°; C7-C8-C9-N10 94°	0.01
3	C1-C2-C5-C6 -58°; C6-C7-C8-C9 76°; C7-C8-C9-N10 -105°	0.12
4	C1-C2-C5-C6 180°; C6-C7-C8-C9 90°; C7-C8-C9-N10 116°	0.22
5	C1-C2-C5-C6 179°; C6-C7-C8-C9 -77°; C7-C8-C9-N10 13°	0.99

### CC(C)(C)c1cc(Cc2nnsn2)ccc1C(=O)OC#N

conformer	shape	energy above the lowest (kcal/mol)
1	C1-C2-C5-C6 132°; C6-C7-C8-C9 -82°; C7-C8-C9-N10 80°; C15-C16-C17-O18 128°; C16-C17-O19-C20 176°	0.00
2	C1-C2-C5-C6 -14°; C6-C7-C8-C9 73°; C7-C8-C9-N10 87°; C15-C16-C17-O18 -128°; C16-C17-O19-C20 -176°	0.13
3	C1-C2-C5-C6 -132°; C6-C7-C8-C9 101°; C7-C8-C9-N10 88°; C15-C16-C17-O18 -127°; C16-C17-O19-C20 -177°	0.20
4	C1-C2-C5-C6 132°; C6-C7-C8-C9 85°; C7-C8-C9-N10 86°; C15-C16-C17-O18 126°; C16-C17-O19-C20 176°	0.20
5	C1-C2-C5-C6 145°; C6-C7-C8-C9 82°; C7-C8-C9-N10 83°; C15-C16-C17-O18 -58°; C16-C17-O19-C20 179°	1.27

### CC(C)(C)c1cc(Cl)cc(C(C)(C)[C@@H](Cl)[C@H](O)N2CCCC2)n1

conformer	shape	energy above the lowest (kcal/mol)
1	C1-C2-C5-C6 1°; C9-C10-C11-C12 -114°; C10-C11-C14-Cl15 162°; C11-C14-C16-O17 178°; C14-C16-O17-H43 55°	0.00
2	C1-C2-C5-C6 -4°; C9-C10-C11-C12 -3°; C10-C11-C14-Cl15 172°; C11-C14-C16-O17 -74°; C14-C16-O17-H43 -58°	1.57
3	C1-C2-C5-C6 118°; C9-C10-C11-C12 -2°; C10-C11-C14-Cl15 177°; C11-C14-C16-O17 -66°; C14-C16-O17-H43 -65°	1.60
4	C1-C2-C5-C6 -2°; C9-C10-C11-C12 115°; C10-C11-C14-Cl15 51°; C11-C14-C16-O17 179°; C14-C16-O17-H43 55°	2.49
5	C1-C2-C5-C6 -2°; C9-C10-C11-C12 173°; C10-C11-C14-Cl15 173°; C11-C14-C16-O17 -89°; C14-C16-O17-H43 -40°	3.34